# Computed tautomers (gas phase, 298.15 K, from a machine-learned potential, ±2 kJ/mol)

{"tautomer_a": "CCc1cc(Cl)[nH]n1", "tautomer_b": "CCc1cc(Cl)n[nH]1", "delta_h_a_to_b_kj_per_mol": -4, "delta_g_a_to_b_kj_per_mol": -4}
{"tautomer_a": "C=CC1=CSC(=C(C)C)N1", "tautomer_b": "C=Cc1csc(C(C)C)n1", "delta_h_a_to_b_kj_per_mol": -85, "delta_g_a_to_b_kj_per_mol": -79}
{"tautomer_a": "C=C(O)c1cc(C=C(C)O)on1", "tautomer_b": "CC(=O)Cc1cc(C(C)=O)no1", "delta_h_a_to_b_kj_per_mol": -60, "delta_g_a_to_b_kj_per_mol": -66}
{"tautomer_a": "C=C(O)C=C1C=C(C(C)=O)NO1", "tautomer_b": "CC(=O)Cc1cc(C(C)=O)no1", "delta_h_a_to_b_kj_per_mol": -146, "delta_g_a_to_b_kj_per_mol": -149}
{"tautomer_a": "C=C(O)c1cc(CC(C)=O)on1", "tautomer_b": "CC(=O)Cc1cc(C(C)=O)no1", "delta_h_a_to_b_kj_per_mol": -39, "delta_g_a_to_b_kj_per_mol": -43}
{"tautomer_a": "C=C(O)Cc1cc(C(=C)O)no1", "tautomer_b": "CC(=O)Cc1cc(C(C)=O)no1", "delta_h_a_to_b_kj_per_mol": -86, "delta_g_a_to_b_kj_per_mol": -91}